## Computed geometry (isolated molecules, Å, at the energy minimum)

### c1ccc(C2=NCCO2)cc1, C9H9NO

20
c1ccc(C2=NCCO2)cc1 C9H9NO
H 1.6531 1.1822 0.8163
H -2.2429 1.6423 2.3260
C 2.6196 0.6106 -1.0195
C -2.6179 -0.4047 1.6160
H -2.7224 -1.3377 2.1701
C 1.5676 0.6346 -0.1102
C 2.4966 -0.0957 -2.2099
C 1.3180 -0.7823 -2.4937
C -0.7310 -0.0456 0.5535
H 3.3151 -0.1126 -2.9155
N -1.8368 -0.6560 0.4014
H -0.6546 -1.2921 -1.7889
C 0.2669 -0.7648 -1.5895
O -0.5409 0.6777 1.6918
H -1.6153 0.3921 3.4226
C -1.8047 0.6472 2.3842
C 0.3898 -0.0544 -0.3941
H -3.6144 -0.0542 1.3572
H 1.2214 -1.3308 -3.4198
H 3.5327 1.1442 -0.7980

Rotational constants (GHz): 3.375, 0.690, 0.577

### c1coc(C2=NCCO2)c1, C7H7NO2

17
c1coc(C2=NCCO2)c1 C7H7NO2
H -1.2226 -2.2795 3.1385
H 2.4704 2.4278 -0.2856
C 1.0625 1.6072 -1.7574
H -3.1772 -2.4148 1.2334
C 2.1513 1.4672 -0.6832
C -0.5450 -0.5980 0.5464
C 0.4204 0.2644 -0.1027
H -2.2168 -0.8469 -0.8154
O 0.0591 0.6504 -1.3577
C -1.7543 -1.0632 0.1303
H 0.6019 2.5938 -1.7616
O -0.2531 -1.0601 1.7882
N 1.5265 0.6651 0.3756
C -1.2999 -1.8327 2.1650
H 3.0342 0.9426 -1.0486
H 1.3910 1.3520 -2.7603
C -2.2485 -1.8750 1.1951

Rotational constants (GHz): 4.359, 0.868, 0.731

### Br[C@@H]1CCC[C@@H](Br)O1, C5H8Br2O

16
Br[C@@H]1CCC[C@@H](Br)O1 C5H8Br2O
H -0.3023 1.4549 -1.3017
H 2.3851 0.3127 0.8417
H -0.4017 -1.1617 -1.3386
H -1.6155 0.1769 1.1370
C -0.5762 -1.1111 -0.2626
C 0.7572 -1.0928 0.4703
C -1.3602 0.1552 0.0763
H 0.5846 -1.1533 1.5485
C 1.4964 0.2077 0.2317
O 0.7252 1.3337 0.4696
H -1.1480 -1.9948 0.0164
Br 2.2253 0.2254 -1.6261
Br -1.3762 2.9994 0.2862
H 1.3913 -1.9283 0.1818
C -0.5008 1.3576 -0.2347
H -2.2842 0.2186 -0.4960

Rotational constants (GHz): 1.784, 0.463, 0.402

### Br[C@@H]1CCC[C@H](Cc2ccccc2)O1, C12H15BrO

29
Br[C@@H]1CCC[C@H](Cc2ccccc2)O1 C12H15BrO
H -3.0729 0.9057 -1.2213
C -0.9492 -0.1981 -0.1732
H -0.8235 1.4336 -2.4292
C 3.1772 0.9598 2.5189
H 0.1414 -1.3444 -1.6005
C 0.8511 -0.2856 1.5734
H -2.6774 0.2756 -3.5800
H -2.0557 -1.2958 -3.0647
C -2.1271 -0.2413 -2.7950
C 2.1067 -0.8321 1.3143
H -0.1383 0.2245 -3.5001
C 3.2629 -0.2161 1.7830
C -2.8814 -0.1373 -1.4894
H -0.2179 -1.9645 0.7733
H 4.0738 1.4378 2.8868
H 4.2283 -0.6570 1.5779
H 1.8527 2.4217 3.3674
C 1.9292 1.5131 2.7868
C -0.7351 0.3568 -2.5981
Br -4.6398 -0.9460 -1.6387
O -2.2231 -0.7950 -0.4467
C -0.0536 -0.2880 -1.3968
H -1.1804 -0.9201 1.8101
H -1.1111 0.8602 0.0783
C 0.7778 0.8931 2.3175
C -0.4031 -0.9245 1.0453
H -0.1920 1.3218 2.5390
H 2.1787 -1.7508 0.7461
H 0.9017 0.1930 -1.1845

Rotational constants (GHz): 1.517, 0.189, 0.179

### Br[C@@H]1CCC[C@@H](c2ccccc2)O1, C11H13BrO

26
Br[C@@H]1CCC[C@@H](c2ccccc2)O1 C11H13BrO
H -1.2211 -1.7306 0.7405
H 0.7879 0.4950 3.3613
C 2.6662 0.4679 0.4466
C -1.0103 -0.0454 -0.5661
H 3.1727 0.7160 2.5503
C -1.5962 -1.2375 -0.1451
H -2.9601 0.5675 -3.2752
H 1.5995 0.1279 -1.4160
H -3.1222 -2.6974 -0.5107
H 1.4288 -1.1705 -0.2384
H -3.9938 -1.5527 -2.5227
H 0.2127 1.6089 -0.0168
O 0.0179 0.2930 1.5447
C 2.4133 0.2444 1.9299
C -3.1596 -1.1329 -1.9792
C -1.5107 0.5981 -1.6951
H -1.0672 1.5319 -2.0176
Br 1.0767 2.7535 2.3901
C 0.1858 0.5255 0.1384
H 2.7733 1.5367 0.2526
C 1.0434 0.7465 2.3385
H 3.5975 -0.0128 0.1486
C -2.5783 0.0566 -2.4027
C 1.4924 -0.0850 -0.3519
C -2.6683 -1.7760 -0.8477
H 2.4194 -0.8287 2.1438

Rotational constants (GHz): 1.289, 0.299, 0.279